## Isomers (calculated, isolated molecules, 298.15 K)

### C11H15F3N4OS (±0.9 kcal/mol)

isomer: relative enthalpy (kcal/mol)
- CN(c1ncn[nH]1)[C@H]1C[C@H]2CS[C@H](OC(F)(F)F)C[C@H]21: 17.6
- CC[C@]1(Nc2[nH]cnc2NC(F)(F)F)CS[C@H]1C(C)=O: 0.0

### C14H18N3O4PS2 (±0.3 kcal/mol)

- Cc1nc(C)c(S(=O)(=O)c2cccnc2CO/C=N/OP(C)C)s1: 0.0
- Cc1nc(C)c(S(=O)(=O)c2cccnc2CO/C=N\OP(C)C)s1: 2.5

### C9H10O2 (±0.2 kcal/mol)

- Cc1ccc([C@H]2O[C@@H]2O)cc1: 0.8
- Cc1ccc([C@H]2O[C@H]2O)cc1: 0.0